Heats of reaction, calculated (isolated molecules, 298.15 K, from a machine-learned potential, ±0.6 kcal/mol)

reaction: type; heat of reaction (kcal/mol)
CS(=O)(=O)CC(=O)NO + water (O) = CS(=O)(=O)CC(=O)O + hydroxylamine (NO): hydrolysis of the C(=O)-N bond; 5.9
CS(=O)(=O)CC(=O)NO + methane (C) = CC(=O)NO + dimethyl sulfone (CS(C)(=O)=O): exchange of groups with methane; 1.9
CS(=O)(=O)CC(=O)NO + chlorine (ClCl) = O=C(CS(=O)(=O)CCl)NO + hydrogen chloride (Cl): chlorination of a saturated carbon; -21.4
CS(=O)(=O)CC(=O)NO + methane (C) = CCS(C)(=O)=O + O=CNO: exchange of groups with methane; 8.5
CS(=O)(=O)CC(=O)NO + chlorine (ClCl) = CS(=O)(=O)C(Cl)C(=O)NO + hydrogen chloride (Cl): chlorination of a saturated carbon; -20.8
CS(=O)CC(=O)NO + water (O) = CS(=O)CC(=O)O + hydroxylamine (NO): hydrolysis of the C(=O)-N bond; 5.6
CS(=O)CC(=O)NO + methane (C) = CCS(C)=O + O=CNO: exchange of groups with methane; 11.7
CS(=O)CC(=O)NO + chlorine (ClCl) = O=C(CS(=O)CCl)NO + hydrogen chloride (Cl): chlorination of a saturated carbon; -23.6
CS(=O)CC(=O)NO + chlorine (ClCl) = CS(=O)C(Cl)C(=O)NO + hydrogen chloride (Cl): chlorination of a saturated carbon; -23.8
CS(=O)CC(=O)NO + methane (C) = CC(=O)NO + dimethyl sulfoxide (CS(C)=O): exchange of groups with methane; 5.3